# Computed isomers (isolated molecules, 298.15 K)

## C6H12N2O2 (±0.2 kcal/mol)

isomer: enthalpy above the lowest of these (kcal/mol)
CN(/C=C/N)CCC(=O)O: 3.5
CN(/C=C\N)CCC(=O)O: 0.0

## C13H22N2O (±0.7 kcal/mol)

c1cc(CNCC2CCCCCCC2)no1: 35.0
CC[C@@H]1[C@@H](CCc2ncon2)C[C@H]1C(C)C: 21.6
O=C(CC1CCC1)[C@@H]1C[C@H]2CNCC[C@H]2N1: 12.9
CCN1CO[C@@H]2C[C@](C#N)(C(C)(C)C)C[C@@H]21: 0.0

## C8H14O3 (±0.5 kcal/mol)

C=CO[C@@H](/C=C/OC)COC: 63.9
C=CO[C@@H](/C=C/COC)OC: 61.9
C=CO[C@@H](/C=C\CO)COC: 56.3
C=CO[C@@H](/C=C/CCO)CO: 45.8
CC(=O)CCO/C=C\CCO: 26.9
COC(=O)CO/C=C/C(C)C: 21.9
COC(=O)/C=C/[C@@H](O)C(C)C: 9.7
CC(C)/C=C/OCCC(=O)O: 8.1
CC(C)CO/C=C/CC(=O)O: 7.4
CC(=O)O[C@@H](O)/C=C/C(C)C: 1.2
CC(C)(C)CO/C=C/C(=O)O: 0.8
CC(C)[C@@H](O)/C=C\CC(=O)O: 0.0

## C12H18O2 (±0.6 kcal/mol)

C#C[C@@]1(C(C)(C)C)[C@@H](C=O)C[C@H]1OC: 64.7
COOCCCCCc1ccccc1: 61.7
CC(C)(C)COc1cccc(CO)c1: 0.0

## C11H14O (±0.5 kcal/mol)

C#C[C@@H]1CCCO[C@@H](C#C)[C@@H]1C: 95.7
COC/C=C/Cc1ccccc1: 32.1
CC(C)c1cccc([C@@H]2CO2)c1: 29.1
C=Cc1ccccc1CCCO: 19.8
CCC(=O)c1cccc(CC)c1: 0.0

## C10H14N4O2 (±0.7 kcal/mol)

C[C@@H](CNOC#N)c1ncncc1CCO: 56.0
O=[N+]([O-])[C@@H]1C[C@@H](Cc2ncccn2)CCN1: 49.7
OCCc1nnc2c(n1)CCC[C@@H]2/C=N\O: 48.0
C=C[C@@H]1OCC[C@@H]1NC(=O)Cn1cnnc1: 22.9
COc1cnnc(CC2(C(N)=O)CCC2)n1: 22.4
CC(C)c1nc(COc2cn[nH]c2)c(O)[nH]1: 16.6
NC(=O)[C@@H]1CCC[C@H]1COc1nccnn1: 7.2
O=C(Nc1cccnn1)N[C@@H]1CCCCO1: 0.0